Conformers (calculated, gas phase, atoms numbered as in the SMILES, hydrogens last, ±0.004 eV)

CC(=O)O/C=C\[C@H]1C[C@H]1CCO:

conformer,shape,energy above the lowest (eV)
1,C1-C2-O4-C5 179°; C2-O4-C5-C6 179°; C5-C6-C7-C8 151°; C8-C9-C10-C11 -89°; C9-C10-C11-O12 64°,0.000
2,C1-C2-O4-C5 178°; C2-O4-C5-C6 177°; C5-C6-C7-C8 153°; C8-C9-C10-C11 153°; C9-C10-C11-O12 63°,0.002
3,C1-C2-O4-C5 -179°; C2-O4-C5-C6 180°; C5-C6-C7-C8 149°; C8-C9-C10-C11 151°; C9-C10-C11-O12 178°,0.007
4,C1-C2-O4-C5 180°; C2-O4-C5-C6 179°; C5-C6-C7-C8 158°; C8-C9-C10-C11 153°; C9-C10-C11-O12 178°,0.017
5,C1-C2-O4-C5 -175°; C2-O4-C5-C6 174°; C5-C6-C7-C8 -161°; C8-C9-C10-C11 144°; C9-C10-C11-O12 41°,0.017

c1cc2nsnc2c2c1CCCCCC2:

conformer,shape,energy above the lowest (eV)
1,differs in other angles,0.000
2,differs in other angles,0.249
3,differs in other angles,0.286